**Effects of one substituent, computed (gas phase, 298.15 K, from a machine-learned potential, ±0.02 eV)**

Bond dissociation enthalpy

{"substituent": "vinyl", "molecule": "C=CC(N)C(=O)NCC(C)=O", "product": "C=C[CH]C(=O)NCC(C)=O + [NH2]", "bond_dissociation_enthalpy_ev": 3.002}
{"substituent": "ethynyl", "molecule": "C#CC(N)C(=O)NCC(C)=O", "product": "C#C[CH]C(=O)NCC(C)=O + [NH2]", "bond_dissociation_enthalpy_ev": 3.065}
{"substituent": "phenyl", "molecule": "CC(=O)CNC(=O)C(N)c1ccccc1", "product": "CC(=O)CNC(=O)[CH]c1ccccc1 + [NH2]", "bond_dissociation_enthalpy_ev": 3.140}
{"substituent": "amino", "molecule": "CC(=O)CNC(=O)C(N)N", "product": "CC(=O)CNC(=O)[CH]N + [NH2]", "bond_dissociation_enthalpy_ev": 3.181}
{"substituent": "cyano", "molecule": "CC(=O)CNC(=O)C(N)C#N", "product": "CC(=O)CNC(=O)[CH]C#N + [NH2]", "bond_dissociation_enthalpy_ev": 3.265}
{"substituent": "cyclopropyl", "molecule": "CC(=O)CNC(=O)C(N)C1CC1", "product": "CC(=O)CNC(=O)[CH]C1CC1 + [NH2]", "bond_dissociation_enthalpy_ev": 3.433}
{"substituent": "formyl", "molecule": "CC(=O)CNC(=O)C(N)C=O", "product": "CC(=O)CNC(=O)[CH]C=O + [NH2]", "bond_dissociation_enthalpy_ev": 3.460}
{"substituent": "methoxycarbonyl", "molecule": "COC(=O)C(N)C(=O)NCC(C)=O", "product": "COC(=O)[CH]C(=O)NCC(C)=O + [NH2]", "bond_dissociation_enthalpy_ev": 3.470}
{"substituent": "acetyl", "molecule": "CC(=O)CNC(=O)C(N)C(C)=O", "product": "CC(=O)[CH]C(=O)NCC(C)=O + [NH2]", "bond_dissociation_enthalpy_ev": 3.496}
{"substituent": "cyclobutyl", "molecule": "CC(=O)CNC(=O)C(N)C1CCC1", "product": "CC(=O)CNC(=O)[CH]C1CCC1 + [NH2]", "bond_dissociation_enthalpy_ev": 3.534}
{"substituent": "isopropyl", "molecule": "CC(=O)CNC(=O)C(N)C(C)C", "product": "CC(=O)CNC(=O)[CH]C(C)C + [NH2]", "bond_dissociation_enthalpy_ev": 3.557}
{"substituent": "benzyl", "molecule": "CC(=O)CNC(=O)C(N)Cc1ccccc1", "product": "CC(=O)CNC(=O)[CH]Cc1ccccc1 + [NH2]", "bond_dissociation_enthalpy_ev": 3.574}
{"substituent": "acetoxy", "molecule": "CC(=O)CNC(=O)C(N)OC(C)=O", "product": "CC(=O)CNC(=O)[CH]OC(C)=O + [NH2]", "bond_dissociation_enthalpy_ev": 3.584}
{"substituent": "hydroxymethyl", "molecule": "CC(=O)CNC(=O)C(N)CO", "product": "CC(=O)CNC(=O)[CH]CO + [NH2]", "bond_dissociation_enthalpy_ev": 3.671}
{"substituent": "bromo", "molecule": "CC(=O)CNC(=O)C(N)Br", "product": "CC(=O)CNC(=O)[CH]Br + [NH2]", "bond_dissociation_enthalpy_ev": 3.699}
{"substituent": "aminomethyl", "molecule": "CC(=O)CNC(=O)C(N)CN", "product": "CC(=O)CNC(=O)[CH]CN + [NH2]", "bond_dissociation_enthalpy_ev": 3.712}
{"substituent": "trifluoromethyl", "molecule": "CC(=O)CNC(=O)C(N)C(F)(F)F", "product": "CC(=O)CNC(=O)[CH]C(F)(F)F + [NH2]", "bond_dissociation_enthalpy_ev": 3.770}
{"substituent": "methylsulfonyl", "molecule": "CC(=O)CNC(=O)C(N)S(C)(=O)=O", "product": "CC(=O)CNC(=O)[CH]S(C)(=O)=O + [NH2]", "bond_dissociation_enthalpy_ev": 3.781}
{"substituent": "fluoro", "molecule": "CC(=O)CNC(=O)C(N)F", "product": "CC(=O)CNC(=O)[CH]F + [NH2]", "bond_dissociation_enthalpy_ev": 3.819}
{"substituent": "nitro", "molecule": "CC(=O)CNC(=O)C(N)[N+](=O)[O-]", "product": "CC(=O)CNC(=O)[CH][N+](=O)[O-] + [NH2]", "bond_dissociation_enthalpy_ev": 3.847}

{"substituent": "acetyl", "molecule": "CC(=O)C(N)(O)CCC#N", "product": "CC(=O)[C](N)O + [CH2]CC#N", "bond_dissociation_enthalpy_ev": 2.955}
{"substituent": "nitro", "molecule": "N#CCCC(N)(O)[N+](=O)[O-]", "product": "[CH2]CC#N + N[C](O)[N+](=O)[O-]", "bond_dissociation_enthalpy_ev": 3.097}
{"substituent": "ethyl", "molecule": "CCC(N)(O)CCC#N", "product": "CC[C](N)O + [CH2]CC#N", "bond_dissociation_enthalpy_ev": 3.770}
{"substituent": "H", "molecule": "N#CCCC(N)O", "product": "[CH2]CC#N + N[CH]O", "bond_dissociation_enthalpy_ev": 3.856}
{"substituent": "methoxy", "molecule": "COC(N)(O)CCC#N", "product": "CO[C](N)O + [CH2]CC#N", "bond_dissociation_enthalpy_ev": 3.881}
{"substituent": "hydroxy", "molecule": "N#CCCC(N)(O)O", "product": "[CH2]CC#N + N[C](O)O", "bond_dissociation_enthalpy_ev": 3.910}
{"substituent": "fluoro", "molecule": "N#CCCC(N)(O)F", "product": "[CH2]CC#N + N[C](O)F", "bond_dissociation_enthalpy_ev": 4.051}

Deprotonation enthalpy

{"substituent": "nitro", "molecule": "CC(CC[N+](=O)[O-])S(C)(=O)=O", "product": "CC(C[CH-][N+](=O)[O-])S(C)(=O)=O", "deprotonation_enthalpy_ev": 14.766}
{"substituent": "formyl", "molecule": "CC(CCC=O)S(C)(=O)=O", "product": "CC(C[CH-]C=O)S(C)(=O)=O", "deprotonation_enthalpy_ev": 15.092}
{"substituent": "acetyl", "molecule": "CC(=O)CCC(C)S(C)(=O)=O", "product": "CC(=O)[CH-]CC(C)S(C)(=O)=O", "deprotonation_enthalpy_ev": 15.239}
{"substituent": "carboxy", "molecule": "CC(CCC(=O)O)S(C)(=O)=O", "product": "CC(C[CH-]C(=O)O)S(C)(=O)=O", "deprotonation_enthalpy_ev": 15.341}
{"substituent": "methoxycarbonyl", "molecule": "COC(=O)CCC(C)S(C)(=O)=O", "product": "COC(=O)[CH-]CC(C)S(C)(=O)=O", "deprotonation_enthalpy_ev": 15.489}
{"substituent": "methylsulfonyl", "molecule": "CC(CCS(C)(=O)=O)S(C)(=O)=O", "product": "CC(C[CH-]S(C)(=O)=O)S(C)(=O)=O", "deprotonation_enthalpy_ev": 15.495}
{"substituent": "carbamoyl", "molecule": "CC(CCC(N)=O)S(C)(=O)=O", "product": "CC(C[CH-]C(N)=O)S(C)(=O)=O", "deprotonation_enthalpy_ev": 15.639}
{"substituent": "cyano", "molecule": "CC(CCC#N)S(C)(=O)=O", "product": "CC(C[CH-]C#N)S(C)(=O)=O", "deprotonation_enthalpy_ev": 15.715}